Computed reaction thermochemistry (isolated molecules, 298.15 K, from a machine-learned potential, ±0.9 kcal/mol):

reaction                                                                                                type                                             reaction enthalpy (kcal/mol)
O=C1OC(Cc2ccccc2)CC1F + ClCl -> O=C1OC(Cc2ccccc2)CC1(F)Cl + Cl                                          chlorination of a saturated carbon               -28.7
O=C1OC(Cc2ccccc2)CC1F + C -> CC1CC(F)C(=O)O1 + Cc1ccccc1                                                exchange of groups with methane                  4.0
O=C1OC(Cc2ccccc2)CC1F + O[N+](=O)[O-] -> O=C1OC(Cc2ccc([N+](=O)[O-])cc2)CC1F + O                        nitration of the aromatic ring with nitric acid  -29.3
O=C1OC(Cc2ccccc2)CC1F + O[N+](=O)[O-] -> O=C1OC(Cc2cccc([N+](=O)[O-])c2)CC1F + O                        nitration of the aromatic ring with nitric acid  -29.7
O=C1OC(Cc2ccccc2)CC1S + ClCl -> O=C1OC(Cc2cccc(Cl)c2)CC1S + Cl                                          chlorination of the aromatic ring                -28.8
O=C1OC(Cc2ccccc2)CC1S + ClCl -> O=C1OC(C(Cl)c2ccccc2)CC1S + Cl                                          chlorination of a saturated carbon               -28.5
O=C1OC(Cc2ccccc2)CC1S + ClCl -> O=C1OC(Cc2ccccc2)C(Cl)C1S + Cl                                          chlorination of a saturated carbon               -27.7
O=C1OC(Cc2ccccc2)CC1S + O[N+](=O)[O-] -> O=C1OC(Cc2ccccc2[N+](=O)[O-])CC1S + O                          nitration of the aromatic ring with nitric acid  -27.9
O=C1OC(Cc2ccccc2)CC1[N+](=O)[O-] + ClCl -> O=C1OC(Cc2ccccc2)C(Cl)C1[N+](=O)[O-] + Cl                    chlorination of a saturated carbon               -25.8
O=C1OC(Cc2ccccc2)CC1[N+](=O)[O-] + O[N+](=O)[O-] -> O=C1OC(Cc2ccc([N+](=O)[O-])cc2)CC1[N+](=O)[O-] + O  nitration of the aromatic ring with nitric acid  -28.5
O=C1OC(Cc2ccccc2)CC1[N+](=O)[O-] + O[N+](=O)[O-] -> O=C1OC(Cc2cccc([N+](=O)[O-])c2)CC1[N+](=O)[O-] + O  nitration of the aromatic ring with nitric acid  -29.2
O=C1OC(Cc2ccccc2)CC1[N+](=O)[O-] + ClCl -> O=C1OC(Cc2cccc(Cl)c2)CC1[N+](=O)[O-] + Cl                    chlorination of the aromatic ring                -28.1